Calculated bond lengths and angles (gas phase, atoms numbered as in the SMILES, hydrogens last)

**CC(=O)[C@H]1CCC[C@@H]1NC(=O)c1ccc(O)cc1**

bond: length (Å)
C1-C2: 1.502
C2=O3: 1.213
C2-C4: 1.521
C4-C5: 1.542
C5-C6: 1.535
C6-C7: 1.527
C7-C8: 1.523
C8-N9: 1.453
N9-C10: 1.356
C10=O11: 1.225
C10-C12: 1.491
C12:C13: 1.393
C13:C14: 1.386
C14:C15: 1.392
C15-O16: 1.360
C15:C17: 1.391
C17:C18: 1.386
C8-C4: 1.557
C18:C12: 1.396

angle: value (degrees)
C1-C2-O3: 122.6
C1-C2-C4: 115.8
O3-C2-C4: 121.6
C2-C4-C5: 113.4
C2-C4-C8: 107.4
C5-C4-C8: 105.7
C4-C5-C6: 106.3
C5-C6-C7: 103.0
C6-C7-C8: 103.4
C7-C8-N9: 109.7
C7-C8-C4: 103.4
N9-C8-C4: 111.0
C8-N9-C10: 120.6
N9-C10-O11: 121.5

**CC(=O)[C@H]1CCC[C@H]1N[C@H]1NCCC[C@H]2NCN[C@H]2O1**

bond: length (Å)
C1-C2: 1.505
C2=O3: 1.217
C2-C4: 1.508
C4-C5: 1.539
C5-C6: 1.536
C6-C7: 1.542
C7-C8: 1.536
C8-N9: 1.449
N9-C10: 1.433
C10-N11: 1.442
N11-C12: 1.466
C12-C13: 1.521
C13-C14: 1.527
C14-C15: 1.527
C15-N16: 1.464
N16-C17: 1.447
C17-N18: 1.472
N18-C19: 1.446
C19-O20: 1.434
C8-C4: 1.548
O20-C10: 1.425
C19-C15: 1.550

angle: value (degrees)
C1-C2-O3: 121.7
C1-C2-C4: 116.1
O3-C2-C4: 122.2
C2-C4-C5: 109.4
C2-C4-C8: 114.9
C5-C4-C8: 101.2
C4-C5-C6: 104.3
C5-C6-C7: 105.6
C6-C7-C8: 106.2
C7-C8-N9: 111.5
C7-C8-C4: 105.1
N9-C8-C4: 119.6
C8-N9-C10: 114.8
N9-C10-N11: 109.6

**CC(=O)[C@H]1CCC[C@H]1N[C@@H]1NCCC[C@H]2NCN[C@@H]2O1**

bond: length (Å)
C1-C2: 1.503
C2=O3: 1.217
C2-C4: 1.515
C4-C5: 1.543
C5-C6: 1.543
C6-C7: 1.542
C7-C8: 1.533
C8-N9: 1.456
N9-C10: 1.429
C10-N11: 1.445
N11-C12: 1.464
C12-C13: 1.523
C13-C14: 1.528
C14-C15: 1.526
C15-N16: 1.479
N16-C17: 1.464
C17-N18: 1.461
N18-C19: 1.460
C19-O20: 1.407
C8-C4: 1.545
O20-C10: 1.440
C19-C15: 1.561

angle: value (degrees)
C1-C2-O3: 121.3
C1-C2-C4: 115.9
O3-C2-C4: 122.7
C2-C4-C5: 106.3
C2-C4-C8: 118.2
C5-C4-C8: 99.8
C4-C5-C6: 104.3
C5-C6-C7: 105.9
C6-C7-C8: 105.0
C7-C8-N9: 114.0
C7-C8-C4: 104.7
N9-C8-C4: 121.8
C8-N9-C10: 118.4
N9-C10-N11: 110.2

**CC(=O)[C@H]1CCC[C@H]1N[C@@H]1NCCC[C@@H]2NCN[C@@H]2O1**

bond: length (Å)
C1-C2: 1.507
C2=O3: 1.215
C2-C4: 1.510
C4-C5: 1.544
C5-C6: 1.546
C6-C7: 1.538
C7-C8: 1.527
C8-N9: 1.460
N9-C10: 1.440
C10-N11: 1.438
N11-C12: 1.458
C12-C13: 1.528
C13-C14: 1.525
C14-C15: 1.522
C15-N16: 1.482
N16-C17: 1.452
C17-N18: 1.467
N18-C19: 1.440
C19-O20: 1.424
C8-C4: 1.529
O20-C10: 1.420
C19-C15: 1.558

angle: value (degrees)
C1-C2-O3: 121.2
C1-C2-C4: 116.5
O3-C2-C4: 122.3
C2-C4-C5: 114.7
C2-C4-C8: 116.4
C5-C4-C8: 104.4
C4-C5-C6: 104.7
C5-C6-C7: 105.6
C6-C7-C8: 104.5
C7-C8-N9: 110.3
C7-C8-C4: 100.7
N9-C8-C4: 108.6
C8-N9-C10: 116.1
N9-C10-N11: 112.4

**CC(=O)[C@H]1CCC[C@]2(C)[C@H](S)CS[C@H]12**

bond: length (Å)
C1-C2: 1.509
C2=O3: 1.212
C2-C4: 1.527
C4-C5: 1.530
C5-C6: 1.522
C6-C7: 1.524
C7-C8: 1.533
C8-C9: 1.526
C8-C10: 1.544
C10-S11: 1.814
C10-C12: 1.523
C12-S13: 1.815
S13-C14: 1.836
C14-C4: 1.532
C14-C8: 1.545

angle: value (degrees)
C1-C2-O3: 120.7
C1-C2-C4: 117.1
O3-C2-C4: 122.1
C2-C4-C5: 113.5
C2-C4-C14: 112.1
C5-C4-C14: 112.1
C4-C5-C6: 111.0
C5-C6-C7: 110.0
C6-C7-C8: 112.7
C7-C8-C9: 110.2
C7-C8-C10: 111.1
C7-C8-C14: 111.5
C9-C8-C10: 109.6
C9-C8-C14: 111.5

**CC(=O)[C@H]1CCC[C@H]2[C@H]3COCC[C@H]3CC[C@@H]21**

bond: length (Å)
C1-C2: 1.506
C2=O3: 1.212
C2-C4: 1.519
C4-C5: 1.535
C5-C6: 1.523
C6-C7: 1.523
C7-C8: 1.527
C8-C9: 1.535
C9-C10: 1.527
C10-O11: 1.418
O11-C12: 1.416
C12-C13: 1.519
C13-C14: 1.529
C14-C15: 1.528
C15-C16: 1.522
C16-C17: 1.526
C17-C4: 1.530
C17-C8: 1.533
C14-C9: 1.536

angle: value (degrees)
C1-C2-O3: 121.9
C1-C2-C4: 116.8
O3-C2-C4: 121.3
C2-C4-C5: 107.7
C2-C4-C17: 111.7
C5-C4-C17: 111.8
C4-C5-C6: 111.0
C5-C6-C7: 110.2
C6-C7-C8: 111.2
C7-C8-C9: 112.8
C7-C8-C17: 111.3
C9-C8-C17: 112.7
C8-C9-C10: 114.0
C8-C9-C14: 111.3